Effects of one substituent, computed (isolated molecules, 298.15 K, ±2 kJ/mol):

**Bond dissociation enthalpy**

substituent: molecule | product | bond dissociation enthalpy (kJ/mol)
- dimethylphosphino: CP(C)C(=O)CCC(=O)O | CP(C)[C]=O + [CH2]CC(=O)O | 329
- methylthio: CSC(=O)CCC(=O)O | CS[C]=O + [CH2]CC(=O)O | 350
- H: O=CCCC(=O)O | [CH]=O + [CH2]CC(=O)O | 354
- ethynyl: C#CC(=O)CCC(=O)O | C#C[C]=O + [CH2]CC(=O)O | 354
- acetyl: CC(=O)C(=O)CCC(=O)O | CC(=O)[C]=O + [CH2]CC(=O)O | 357
- 4-(trifluoromethyl)phenyl: O=C(O)CCC(=O)c1ccc(C(F)(F)F)cc1 | [CH2]CC(=O)O + O=[C]c1ccc(C(F)(F)F)cc1 | 360
- propargyl: C#CCC(=O)CCC(=O)O | C#CC[C]=O + [CH2]CC(=O)O | 364
- cyano: N#CC(=O)CCC(=O)O | N#C[C]=O + [CH2]CC(=O)O | 370
- oxiranyl: O=C(O)CCC(=O)C1CO1 | [CH2]CC(=O)O + O=[C]C1CO1 | 370
- cyanomethyl: N#CCC(=O)CCC(=O)O | N#CC[C]=O + [CH2]CC(=O)O | 370
- amino: NC(=O)CCC(=O)O | N[C]=O + [CH2]CC(=O)O | 371
- carboxy: O=C(O)CCC(=O)C(=O)O | [CH2]CC(=O)O + O=[C]C(=O)O | 372
- acetoxy: CC(=O)OC(=O)CCC(=O)O | CC(=O)O[C]=O + [CH2]CC(=O)O | 382
- hydroxy: O=C(O)CCC(=O)O | O=[C]O + [CH2]CC(=O)O | 392
- methoxy: COC(=O)CCC(=O)O | CO[C]=O + [CH2]CC(=O)O | 396

- acetamido: COCNS(=O)(=O)c1cccc(NC(C)=O)c1 | COC[N]S(=O)(=O)c1cccc(NC(C)=O)c1 + [H] | 429
- tert-butyl: COCNS(=O)(=O)c1cccc(C(C)(C)C)c1 | COC[N]S(=O)(=O)c1cccc(C(C)(C)C)c1 + [H] | 430
- mercapto: COCNS(=O)(=O)c1cccc(S)c1 | COC[N]S(=O)(=O)c1cccc(S)c1 + [H] | 430
- isopropyl: COCNS(=O)(=O)c1cccc(C(C)C)c1 | COC[N]S(=O)(=O)c1cccc(C(C)C)c1 + [H] | 430
- acetyl: COCNS(=O)(=O)c1cccc(C(C)=O)c1 | COC[N]S(=O)(=O)c1cccc(C(C)=O)c1 + [H] | 431
- chloro: COCNS(=O)(=O)c1cccc(Cl)c1 | COC[N]S(=O)(=O)c1cccc(Cl)c1 + [H] | 431
- formyl: COCNS(=O)(=O)c1cccc(C=O)c1 | COC[N]S(=O)(=O)c1cccc(C=O)c1 + [H] | 431
- hydroxy: COCNS(=O)(=O)c1cccc(O)c1 | COC[N]S(=O)(=O)c1cccc(O)c1 + [H] | 431
- amino: COCNS(=O)(=O)c1cccc(N)c1 | COC[N]S(=O)(=O)c1cccc(N)c1 + [H] | 432
- H: COCNS(=O)(=O)c1ccccc1 | COC[N]S(=O)(=O)c1ccccc1 + [H] | 432
- methyl: COCNS(=O)(=O)c1cccc(C)c1 | COC[N]S(=O)(=O)c1cccc(C)c1 + [H] | 432
- carbamoyl: COCNS(=O)(=O)c1cccc(C(N)=O)c1 | COC[N]S(=O)(=O)c1cccc(C(N)=O)c1 + [H] | 432
- trifluoromethyl: COCNS(=O)(=O)c1cccc(C(F)(F)F)c1 | COC[N]S(=O)(=O)c1cccc(C(F)(F)F)c1 + [H] | 433
- acetoxy: COCNS(=O)(=O)c1cccc(OC(C)=O)c1 | COC[N]S(=O)(=O)c1cccc(OC(C)=O)c1 + [H] | 433
- ethynyl: C#Cc1cccc(S(=O)(=O)NCOC)c1 | C#Cc1cccc(S(=O)(=O)[N]COC)c1 + [H] | 433
- fluoro: COCNS(=O)(=O)c1cccc(F)c1 | COC[N]S(=O)(=O)c1cccc(F)c1 + [H] | 433
- methoxycarbonyl: COCNS(=O)(=O)c1cccc(C(=O)OC)c1 | COC[N]S(=O)(=O)c1cccc(C(=O)OC)c1 + [H] | 433
- bromo: COCNS(=O)(=O)c1cccc(Br)c1 | COC[N]S(=O)(=O)c1cccc(Br)c1 + [H] | 434
- dimethylamino: COCNS(=O)(=O)c1cccc(N(C)C)c1 | COC[N]S(=O)(=O)c1cccc(N(C)C)c1 + [H] | 434
- carboxy: COCNS(=O)(=O)c1cccc(C(=O)O)c1 | COC[N]S(=O)(=O)c1cccc(C(=O)O)c1 + [H] | 434
- cyano: COCNS(=O)(=O)c1cccc(C#N)c1 | COC[N]S(=O)(=O)c1cccc(C#N)c1 + [H] | 435
- nitro: COCNS(=O)(=O)c1cccc([N+](=O)[O-])c1 | COC[N]S(=O)(=O)c1cccc([N+](=O)[O-])c1 + [H] | 435
- cyclopropyl: COCNS(=O)(=O)c1cccc(C2CC2)c1 | COC[N]S(=O)(=O)c1cccc(C2CC2)c1 + [H] | 435
- ethyl: CCc1cccc(S(=O)(=O)NCOC)c1 | CCc1cccc(S(=O)(=O)[N]COC)c1 + [H] | 436
- methoxy: COCNS(=O)(=O)c1cccc(OC)c1 | COC[N]S(=O)(=O)c1cccc(OC)c1 + [H] | 436
- aminomethyl: COCNS(=O)(=O)c1cccc(CN)c1 | COC[N]S(=O)(=O)c1cccc(CN)c1 + [H] | 436
- methylthio: COCNS(=O)(=O)c1cccc(SC)c1 | COC[N]S(=O)(=O)c1cccc(SC)c1 + [H] | 436
- hydroxymethyl: COCNS(=O)(=O)c1cccc(CO)c1 | COC[N]S(=O)(=O)c1cccc(CO)c1 + [H] | 436
- vinyl: C=Cc1cccc(S(=O)(=O)NCOC)c1 | C=Cc1cccc(S(=O)(=O)[N]COC)c1 + [H] | 436
- methylsulfonyl: COCNS(=O)(=O)c1cccc(S(C)(=O)=O)c1 | COC[N]S(=O)(=O)c1cccc(S(C)(=O)=O)c1 + [H] | 438

**Deprotonation enthalpy**

substituent: molecule | product | deprotonation enthalpy (kJ/mol)
- nitro: CSC(C)(C)C[N+](=O)[O-] | CSC(C)(C)[CH-][N+](=O)[O-] | 1469
- formyl: CSC(C)(C)CC=O | CSC(C)(C)[CH-]C=O | 1493
- acetyl: CSC(C)(C)CC(C)=O | CSC(C)(C)[CH-]C(C)=O | 1502
- methylsulfonyl: CSC(C)(C)CS(C)(=O)=O | CSC(C)(C)[CH-]S(C)(=O)=O | 1508
- carboxy: CSC(C)(C)CC(=O)O | CSC(C)(C)[CH-]C(=O)O | 1514
- cyano: CSC(C)(C)CC#N | CSC(C)(C)[CH-]C#N | 1519
- methoxycarbonyl: COC(=O)CC(C)(C)SC | COC(=O)[CH-]C(C)(C)SC | 1530
- carbamoyl: CSC(C)(C)CC(N)=O | CSC(C)(C)[CH-]C(N)=O | 1531